## Calculated isomers (isolated molecules, 298.15 K)

### C12H14FN3O2 (±0.3 kcal/mol)

isomer	relative enthalpy (kcal/mol)
O=C(Nc1cncc(F)n1)[C@@H]1C[C@@H]2CCCO[C@@H]21	0.0
O=C(Nc1cncc(F)n1)[C@@H]1C[C@H]2CCCO[C@H]21	0.1
O=C(Nc1cncc(F)n1)[C@@H]1C[C@H]2CCCO[C@@H]21	7.0
O=C(Nc1cncc(F)n1)[C@@H]1C[C@@H]2CCCO[C@H]21	7.6

### C12H14Cl2O (±0.7 kcal/mol)

isomer	relative enthalpy (kcal/mol)
CC(=O)C[C@@H](Cl)CCc1ccc(Cl)cc1	0.0
CC(=O)CCC[C@@H](Cl)c1ccc(Cl)cc1	1.8